# Computed proton affinities (isolated molecules, 298.15 K, ±0.4 kcal/mol)

## COC(=O)CN=[N+]=[N-]

| ion formed | atom | proton affinity (kcal/mol) |
| --- | --- | --- |
| COC(=[OH+])CN=[N+]=[N-] | O | 196.8 |
| C[OH+]C(=O)CN=[N+]=[N-] | O | 177.9 |

## COC12CCCC1CC2

| ion formed | atom | proton affinity (kcal/mol) |
| --- | --- | --- |
| C[OH+]C12CCCC1CC2 | O | 200.3 |

## CC(=N)OCC#N

| ion formed | atom | proton affinity (kcal/mol) |
| --- | --- | --- |
| CC(=[NH2+])OCC#N | N | 212.7 |
| CC(=N)[OH+]CC#N | O | 169.8 |

## ClC1CCO1

| ion formed | atom | proton affinity (kcal/mol) |
| --- | --- | --- |
| ClC1CC[OH+]1 | O | 186.6 |